Conformers, calculated (gas phase, atoms numbered as in the SMILES, hydrogens last, machine-learned potential, ±0.4 kJ/mol)

C#C[C@H]1CO[C@@H](NC(C)=O)C1

conformer: shape, energy above the lowest (kJ/mol)
- 1: O5-C6-N7-C8 -164°; C6-N7-C8-C9 -178°, 0.0
- 2: O5-C6-N7-C8 -172°; C6-N7-C8-C9 170°, 2.0
- 3: O5-C6-N7-C8 61°; C6-N7-C8-C9 -170°, 2.1
- 4: O5-C6-N7-C8 -99°; C6-N7-C8-C9 173°, 2.4
- 5: O5-C6-N7-C8 -68°; C6-N7-C8-C9 -15°, 2.9

C#C[C@H]1CO[C@@H](OC(C)=O)C1

- 1: O5-C6-O7-C8 -83°; C6-O7-C8-C9 175°, 0.0
- 2: O5-C6-O7-C8 -166°; C6-O7-C8-C9 179°, 0.5
- 3: O5-C6-O7-C8 -165°; C6-O7-C8-C9 -180°, 1.5
- 4: O5-C6-O7-C8 -166°; C6-O7-C8-C9 178°, 1.7
- 5: O5-C6-O7-C8 61°; C6-O7-C8-C9 -177°, 8.2

C#C[C@H]1CO[C@H](OO)C1

- 1: O5-C6-O7-O8 65°; C6-O7-O8-H15 -70°, 0.0
- 2: O5-C6-O7-O8 67°; C6-O7-O8-H15 -69°, 1.6
- 3: O5-C6-O7-O8 -67°; C6-O7-O8-H15 90°, 3.4
- 4: O5-C6-O7-O8 -62°; C6-O7-O8-H15 91°, 7.3
- 5: O5-C6-O7-O8 65°; C6-O7-O8-H15 119°, 9.7

17
C#C[C@H]1CO[C@H](OO)C1 conformer 1, 0.0 kJ/mol
C -3.32 0.08 -0.88
C -2.17 0.24 -0.52
C -0.79 0.40 -0.08
C -0.45 -0.47 1.13
O 0.95 -0.76 1.03
C 1.45 -0.30 -0.20
O 2.06 0.96 -0.04
O 3.21 0.75 0.82
C 0.25 -0.08 -1.10
H -4.32 -0.05 -1.19
H -0.61 1.44 0.15
H -0.64 0.03 2.08
H -1.00 -1.41 1.11
H 2.20 -1.01 -0.55
H 2.77 0.56 1.66
H -0.05 -1.02 -1.54
H 0.45 0.64 -1.88

17
C#C[C@H]1CO[C@H](OO)C1 conformer 2, 1.6 kJ/mol
C 2.17 -1.76 -1.60
C 1.10 -1.25 -1.35
C -0.18 -0.63 -1.02
C -0.69 -1.08 0.35
O 0.00 -0.25 1.27
C 0.05 1.04 0.71
O -1.09 1.79 1.09
O -0.99 2.00 2.51
C -0.05 0.89 -0.81
H 3.10 -2.21 -1.83
H -0.90 -0.86 -1.80
H -0.46 -2.11 0.59
H -1.77 -0.91 0.42
H 0.94 1.53 1.10
H -1.13 1.10 2.84
H -0.93 1.41 -1.16
H 0.82 1.30 -1.31

17
C#C[C@H]1CO[C@H](OO)C1 conformer 3, 3.4 kJ/mol
C -1.47 -0.59 -2.90
C -1.09 -0.43 -1.77
C -0.59 -0.23 -0.42
C 0.38 -1.33 0.03
O 1.13 -0.75 1.09
C 1.17 0.65 0.96
O 0.81 1.26 2.18
O -0.58 0.95 2.43
C 0.27 1.01 -0.22
H -1.81 -0.74 -3.90
H -1.43 -0.20 0.28
H 1.04 -1.61 -0.80
H -0.12 -2.22 0.41
H 2.20 1.00 0.84
H -0.48 0.13 2.93
H -0.30 1.91 -0.02
H 0.88 1.18 -1.11

17
C#C[C@H]1CO[C@H](OO)C1 conformer 4, 7.3 kJ/mol
C -0.32 -0.40 3.13
C 0.21 -0.24 2.06
C 0.83 -0.04 0.75
C 0.55 -1.21 -0.19
O -0.75 -0.97 -0.70
C -0.99 0.41 -0.75
O -1.19 0.86 -2.08
O 0.03 0.59 -2.81
C 0.17 1.10 -0.04
H -0.78 -0.55 4.08
H 1.90 0.12 0.88
H 0.54 -2.18 0.31
H 1.29 -1.22 -1.00
H -1.97 0.62 -0.31
H -0.18 -0.29 -3.15
H 0.86 1.48 -0.78
H -0.17 1.92 0.59

C#C[C@H]1CO[C@@H](OO)C1

- 1: O5-C6-O7-O8 -67°; C6-O7-O8-H15 72°, 0.0
- 2: O5-C6-O7-O8 62°; C6-O7-O8-H15 -93°, 6.7
- 3: O5-C6-O7-O8 -67°; C6-O7-O8-H15 -121°, 8.8

17
C#C[C@H]1CO[C@@H](OO)C1 conformer 1, 0.0 kJ/mol
C 3.23 -0.96 0.23
C 2.13 -0.69 -0.21
C 0.80 -0.37 -0.71
C -0.31 -1.23 -0.11
O -1.49 -0.49 -0.40
C -1.19 0.86 -0.17
O -1.46 1.21 1.17
O -2.89 1.13 1.34
C 0.31 1.04 -0.35
H 4.19 -1.20 0.61
H 0.78 -0.50 -1.79
H -0.17 -1.34 0.97
H -0.40 -2.21 -0.56
H -1.83 1.45 -0.82
H -3.02 0.17 1.32
H 0.75 1.37 0.59
H 0.55 1.77 -1.12

17
C#C[C@H]1CO[C@@H](OO)C1 conformer 2, 6.7 kJ/mol
C -2.20 -0.19 2.39
C -1.20 -0.35 1.73
C -0.01 -0.55 0.92
C -0.29 -1.21 -0.43
O 0.87 -0.92 -1.21
C 1.39 0.33 -0.82
O 1.30 1.27 -1.87
O -0.10 1.46 -2.18
C 0.66 0.75 0.45
H -3.07 -0.04 2.98
H 0.70 -1.16 1.47
H -0.39 -2.29 -0.37
H -1.18 -0.78 -0.88
H 2.47 0.24 -0.71
H -0.20 0.81 -2.88
H 1.35 1.16 1.19
H -0.09 1.49 0.21

17
C#C[C@H]1CO[C@@H](OO)C1 conformer 3, 8.8 kJ/mol
C -1.05 -3.00 -1.18
C -0.90 -2.05 -0.46
C -0.68 -0.89 0.41
C 0.76 -0.74 0.89
O 0.82 0.62 1.31
C 0.15 1.37 0.35
O 0.98 1.73 -0.73
O 1.97 2.66 -0.20
C -0.92 0.47 -0.28
H -1.19 -3.84 -1.81
H -1.32 -0.97 1.29
H 1.46 -0.92 0.07
H 1.02 -1.37 1.73
H -0.21 2.27 0.84
H 1.78 3.42 -0.76
H -0.75 0.39 -1.35
H -1.92 0.85 -0.11